Bond strengths, computed (gas phase, 298.15 K, machine-learned potential, ±0.02 eV)

CSN1CCC(C(F)(F)F)CC1=O:

| bond | radicals formed | bond dissociation enthalpy (eV) |
| --- | --- | --- |
| C-F | CSN1CCC([C](F)F)CC1=O + [F] (fluorine atom) | 5.537 |
| C-H | CSN1C[CH]C(C(F)(F)F)CC1=O + [H] (hydrogen atom) | 4.350 |
| C-C | CSN1CC[CH]CC1=O + F[C](F)F | 4.311 |
| C-H | CSN1CC[C](C(F)(F)F)CC1=O + [H] (hydrogen atom) | 4.307 |
| C-H | [CH2]SN1CCC(C(F)(F)F)CC1=O + [H] (hydrogen atom) | 4.148 |
| C-H | CSN1CCC(C(F)(F)F)[CH]C1=O + [H] (hydrogen atom) | 4.128 |
| C-H | CSN1[CH]CC(C(F)(F)F)CC1=O + [H] (hydrogen atom) | 4.008 |
| N-S | C[S] + O=C1CC(C(F)(F)F)CC[N]1 | 3.076 |
| C-S | [CH3] (methyl radical) + O=C1CC(C(F)(F)F)CCN1[S] | 2.868 |

CSN1CCC(C)CC1=O:

| bond | radicals formed | bond dissociation enthalpy (eV) |
| --- | --- | --- |
| C-H | [CH2]C1CCN(SC)C(=O)C1 + [H] (hydrogen atom) | 4.428 |
| C-H | CSN1C[CH]C(C)CC1=O + [H] (hydrogen atom) | 4.332 |
| C-H | CSN1CC[C](C)CC1=O + [H] (hydrogen atom) | 4.223 |
| C-H | [CH2]SN1CCC(C)CC1=O + [H] (hydrogen atom) | 4.142 |
| C-H | CSN1CCC(C)[CH]C1=O + [H] (hydrogen atom) | 4.063 |
| C-H | CSN1[CH]CC(C)CC1=O + [H] (hydrogen atom) | 3.996 |
| C-C | CSN1CC[CH]CC1=O + [CH3] (methyl radical) | 3.883 |
| N-S | C[S] + CC1CC[N]C(=O)C1 | 3.046 |
| C-S | [CH3] (methyl radical) + CC1CCN([S])C(=O)C1 | 2.841 |

CSN1CCC(C=O)CC1=O:

| bond | radicals formed | bond dissociation enthalpy (eV) |
| --- | --- | --- |
| C-H | CSN1C[CH]C(C=O)CC1=O + [H] (hydrogen atom) | 4.315 |
| C-H | [CH2]SN1CCC(C=O)CC1=O + [H] (hydrogen atom) | 4.132 |
| C-H | CSN1CCC(C=O)[CH]C1=O + [H] (hydrogen atom) | 4.080 |
| C-H | CSN1[CH]CC(C=O)CC1=O + [H] (hydrogen atom) | 3.967 |
| C-H | CSN1CCC([C]=O)CC1=O + [H] (hydrogen atom) | 3.881 |
| C-H | CSN1CC[C](C=O)CC1=O + [H] (hydrogen atom) | 3.767 |
| C-C | CSN1CC[CH]CC1=O + [CH]=O (formyl radical) | 3.543 |
| N-S | C[S] + O=CC1CC[N]C(=O)C1 | 3.059 |
| C-S | [CH3] (methyl radical) + O=CC1CCN([S])C(=O)C1 | 2.864 |

CSN1CCC(CN)CC1=O:

| bond | radicals formed | bond dissociation enthalpy (eV) |
| --- | --- | --- |
| C-H | CSN1C[CH]C(CN)CC1=O + [H] (hydrogen atom) | 4.315 |
| N-H | CSN1CCC(C[NH])CC1=O + [H] (hydrogen atom) | 4.298 |
| C-H | CSN1CC[C](CN)CC1=O + [H] (hydrogen atom) | 4.233 |
| C-H | [CH2]SN1CCC(CN)CC1=O + [H] (hydrogen atom) | 4.125 |
| C-H | CSN1CCC(CN)[CH]C1=O + [H] (hydrogen atom) | 4.050 |
| C-H | CSN1CCC([CH]N)CC1=O + [H] (hydrogen atom) | 4.002 |
| C-H | CSN1[CH]CC(CN)CC1=O + [H] (hydrogen atom) | 3.993 |
| C-N | [CH2]C1CCN(SC)C(=O)C1 + [NH2] (amino radical) | 3.728 |
| C-C | CSN1CC[CH]CC1=O + [CH2]N | 3.549 |
| N-S | C[S] + NCC1CC[N]C(=O)C1 | 3.037 |
| C-S | [CH3] (methyl radical) + NCC1CCN([S])C(=O)C1 | 2.826 |

CSN1CCC(CO)CC1=O:

| bond | radicals formed | bond dissociation enthalpy (eV) |
| --- | --- | --- |
| O-H | CSN1CCC(C[O])CC1=O + [H] (hydrogen atom) | 4.557 |
| C-H | CSN1C[CH]C(CO)CC1=O + [H] (hydrogen atom) | 4.350 |
| C-H | CSN1CC[C](CO)CC1=O + [H] (hydrogen atom) | 4.257 |
| C-H | [CH2]SN1CCC(CO)CC1=O + [H] (hydrogen atom) | 4.143 |
| C-H | CSN1CCC([CH]O)CC1=O + [H] (hydrogen atom) | 4.129 |
| C-O | [CH2]C1CCN(SC)C(=O)C1 + [OH] (hydroxyl radical) | 4.107 |
| C-H | CSN1CCC(CO)[CH]C1=O + [H] (hydrogen atom) | 4.065 |
| C-H | CSN1[CH]CC(CO)CC1=O + [H] (hydrogen atom) | 4.020 |
| C-C | CSN1CC[CH]CC1=O + [CH2]O | 3.743 |
| N-S | C[S] + O=C1CC(CO)CC[N]1 | 3.054 |
| C-S | [CH3] (methyl radical) + O=C1CC(CO)CCN1[S] | 2.845 |

CSN1CCC(Cc2ccccc2)CC1=O:

| bond | radicals formed | bond dissociation enthalpy (eV) |
| --- | --- | --- |
| C-H | CSN1CCC(Cc2cc[c]cc2)CC1=O + [H] (hydrogen atom) | 4.899 |
| C-H | CSN1CCC(Cc2c[c]ccc2)CC1=O + [H] (hydrogen atom) | 4.880 |
| C-H | CSN1CCC(Cc2[c]cccc2)CC1=O + [H] (hydrogen atom) | 4.880 |
| C-C | [CH2]C1CCN(SC)C(=O)C1 + [c]1ccccc1 (phenyl radical) | 4.503 |
| C-H | CSN1C[CH]C(Cc2ccccc2)CC1=O + [H] (hydrogen atom) | 4.346 |
| C-H | CSN1CC[C](Cc2ccccc2)CC1=O + [H] (hydrogen atom) | 4.187 |
| C-H | [CH2]SN1CCC(Cc2ccccc2)CC1=O + [H] (hydrogen atom) | 4.142 |
| C-H | CSN1CCC(Cc2ccccc2)[CH]C1=O + [H] (hydrogen atom) | 4.073 |
| C-H | CSN1[CH]CC(Cc2ccccc2)CC1=O + [H] (hydrogen atom) | 3.999 |
| C-H | CSN1CCC([CH]c2ccccc2)CC1=O + [H] (hydrogen atom) | 3.873 |
| C-C | CSN1CC[CH]CC1=O + [CH2]c1ccccc1 (benzyl radical) | 3.373 |
| N-S | C[S] + O=C1CC(Cc2ccccc2)CC[N]1 | 3.051 |
| C-S | [CH3] (methyl radical) + O=C1CC(Cc2ccccc2)CCN1[S] | 2.842 |

CSN1CCC(N(C)C)CC1=O:

| bond | radicals formed | bond dissociation enthalpy (eV) |
| --- | --- | --- |
| C-H | CSN1C[CH]C(N(C)C)CC1=O + [H] (hydrogen atom) | 4.331 |
| C-H | [CH2]SN1CCC(N(C)C)CC1=O + [H] (hydrogen atom) | 4.140 |
| C-H | CSN1CCC(N(C)C)[CH]C1=O + [H] (hydrogen atom) | 4.088 |
| C-H | CSN1[CH]CC(N(C)C)CC1=O + [H] (hydrogen atom) | 3.998 |
| C-H | [CH2]N(C)C1CCN(SC)C(=O)C1 + [H] (hydrogen atom) | 3.989 |
| C-H | CSN1CC[C](N(C)C)CC1=O + [H] (hydrogen atom) | 3.971 |
| C-N | CSN1CC[CH]CC1=O + C[N]C | 3.380 |
| C-N | C[N]C1CCN(SC)C(=O)C1 + [CH3] (methyl radical) | 3.352 |
| N-S | C[S] + CN(C)C1CC[N]C(=O)C1 | 3.016 |
| C-S | [CH3] (methyl radical) + CN(C)C1CCN([S])C(=O)C1 | 2.813 |

CSN1CCC(O)CC1=O:

| bond | radicals formed | bond dissociation enthalpy (eV) |
| --- | --- | --- |
| O-H | CSN1CCC([O])CC1=O + [H] (hydrogen atom) | 4.655 |
| C-H | CSN1C[CH]C(O)CC1=O + [H] (hydrogen atom) | 4.409 |
| C-O | CSN1CC[CH]CC1=O + [OH] (hydroxyl radical) | 4.164 |
| C-H | CSN1CCC(O)[CH]C1=O + [H] (hydrogen atom) | 4.137 |
| C-H | [CH2]SN1CCC(O)CC1=O + [H] (hydrogen atom) | 4.133 |
| C-H | CSN1CC[C](O)CC1=O + [H] (hydrogen atom) | 4.129 |
| C-H | CSN1[CH]CC(O)CC1=O + [H] (hydrogen atom) | 4.033 |
| N-S | C[S] + O=C1CC(O)CC[N]1 | 3.048 |
| C-S | [CH3] (methyl radical) + O=C1CC(O)CCN1[S] | 2.858 |